Tautomeric equilibria, calculated (isolated molecules, 298.15 K, ±1.5 kJ/mol)

tautomer A: tautomer B | ΔH (A to B) (kJ/mol) | ΔG (A to B) (kJ/mol) | B at equilibrium (%)
- C#CC(O)C(O)C=O: C#CC(O)=C(O)CO | 10.9 | 9.7 | 2
- C#CC(O)C(O)C=O: C#CC(=O)C(O)CO | -11.3 | -12.5 | >99
- C#CC(O)C(O)C=O: C#CC(O)C(=O)CO | -4.6 | -7.6 | 95
- C#CC(O)C(O)C=O: C#CC(O)C(O)=CO | 30.0 | 28.0 | <1
- COc1cc(O)cc2c(C#N)nccc12: COC1=c2ccnc(C#N)c2=CC(=O)C1 | 133.6 | 128.2 | <1
- O=COc1cscc1S: O=COC1=CSCC1=S | 42.2 | 40.7 | <1
- CC(=O)OCC(N)=O: CC(=O)OC=C(N)O | 105.5 | 106.0 | <1
- CC(=O)OCC(N)=O: CC(=O)OCC(=N)O | 48.9 | 50.9 | <1
- CC(=O)OCC(N)=O: C=C(O)OCC(N)=O | 107.4 | 112.7 | <1
- CC(=O)OCC(N)=O: C=C(O)OCC(=N)O | 157.3 | 161.8 | <1